Computed conformers (gas phase, atoms numbered as in the SMILES, hydrogens last, from a machine-learned potential, ±0.1 kcal/mol):

CC(=O)CCO/C=C\CCO

| conformer | shape | relative energy (kcal/mol) |
| --- | --- | --- |
| 1 | C1-C2-C4-C5 161°; C2-C4-C5-O6 -68°; C4-C5-O6-C7 113°; C5-O6-C7-C8 -158°; C7-C8-C9-C10 104° | 0.00 |
| 2 | C1-C2-C4-C5 162°; C2-C4-C5-O6 -69°; C4-C5-O6-C7 109°; C5-O6-C7-C8 -158°; C7-C8-C9-C10 54° | 1.99 |
| 3 | C1-C2-C4-C5 -161°; C2-C4-C5-O6 74°; C4-C5-O6-C7 -110°; C5-O6-C7-C8 -171°; C7-C8-C9-C10 111° | 2.63 |
| 4 | C1-C2-C4-C5 45°; C2-C4-C5-O6 54°; C4-C5-O6-C7 75°; C5-O6-C7-C8 -153°; C7-C8-C9-C10 10° | 2.93 |
| 5 | C1-C2-C4-C5 174°; C2-C4-C5-O6 -179°; C4-C5-O6-C7 -77°; C5-O6-C7-C8 153°; C7-C8-C9-C10 82° | 3.02 |

NC/N=C/C=C/c1ccncc1

| conformer | shape | relative energy (kcal/mol) |
| --- | --- | --- |
| 1 | H13-N1-C2-N3 60°; N1-C2-N3-C4 -128°; N3-C4-C5-C6 178°; C5-C6-C7-C8 171° | 0.00 |
| 2 | H13-N1-C2-N3 -57°; N1-C2-N3-C4 -120°; N3-C4-C5-C6 -179°; C5-C6-C7-C8 177° | 2.37 |
| 3 | H13-N1-C2-N3 -60°; N1-C2-N3-C4 124°; N3-C4-C5-C6 5°; C5-C6-C7-C8 -167° | 2.49 |

NC/N=C/C=C\c1ccncc1

| conformer | shape | relative energy (kcal/mol) |
| --- | --- | --- |
| 1 | H13-N1-C2-N3 -60°; N1-C2-N3-C4 125°; N3-C4-C5-C6 175°; C5-C6-C7-C8 140° | 0.00 |
| 2 | H13-N1-C2-N3 57°; N1-C2-N3-C4 126°; N3-C4-C5-C6 178°; C5-C6-C7-C8 136° | 0.02 |
| 3 | H13-N1-C2-N3 -174°; N1-C2-N3-C4 -117°; N3-C4-C5-C6 -173°; C5-C6-C7-C8 42° | 2.20 |

NC/N=C\C=C\c1ccncc1

| conformer | shape | relative energy (kcal/mol) |
| --- | --- | --- |
| 1 | H13-N1-C2-N3 58°; N1-C2-N3-C4 179°; N3-C4-C5-C6 180°; C5-C6-C7-C8 -1° | 0.00 |
| 2 | H13-N1-C2-N3 -60°; N1-C2-N3-C4 172°; N3-C4-C5-C6 177°; C5-C6-C7-C8 165° | 0.14 |
| 3 | H13-N1-C2-N3 52°; N1-C2-N3-C4 72°; N3-C4-C5-C6 177°; C5-C6-C7-C8 -8° | 1.96 |

CC(C)COC(=O)CN=[N+]=[N-]

| conformer | shape | relative energy (kcal/mol) |
| --- | --- | --- |
| 1 | C1-C2-C4-O5 60°; C2-C4-O5-C6 84°; C4-O5-C6-O7 0°; O5-C6-C8-N9 170°; C6-C8-N9-N10 62° | 0.00 |
| 2 | C1-C2-C4-O5 -59°; C2-C4-O5-C6 -81°; C4-O5-C6-O7 -1°; O5-C6-C8-N9 169°; C6-C8-N9-N10 61° | 0.02 |
| 3 | C1-C2-C4-O5 -176°; C2-C4-O5-C6 178°; C4-O5-C6-O7 0°; O5-C6-C8-N9 -169°; C6-C8-N9-N10 -62° | 0.09 |
| 4 | C1-C2-C4-O5 63°; C2-C4-O5-C6 -179°; C4-O5-C6-O7 1°; O5-C6-C8-N9 32°; C6-C8-N9-N10 -71° | 0.25 |
| 5 | C1-C2-C4-O5 -175°; C2-C4-O5-C6 -177°; C4-O5-C6-O7 0°; O5-C6-C8-N9 -24°; C6-C8-N9-N10 69° | 0.28 |

CP(C)C(=O)CC(=O)C(C)(C)C

| conformer | shape | relative energy (kcal/mol) |
| --- | --- | --- |
| 1 | C1-P2-C4-O5 139°; P2-C4-C6-C7 -60°; C4-C6-C7-O8 101°; C6-C7-C9-C10 92° | 0.00 |
| 2 | C1-P2-C4-O5 -26°; P2-C4-C6-C7 -116°; C4-C6-C7-O8 58°; C6-C7-C9-C10 -59° | 0.18 |
| 3 | C1-P2-C4-O5 131°; P2-C4-C6-C7 -165°; C4-C6-C7-O8 85°; C6-C7-C9-C10 45° | 1.02 |
| 4 | C1-P2-C4-O5 128°; P2-C4-C6-C7 -179°; C4-C6-C7-O8 102°; C6-C7-C9-C10 125° | 1.32 |
| 5 | C1-P2-C4-O5 59°; P2-C4-C6-C7 57°; C4-C6-C7-O8 24°; C6-C7-C9-C10 75° | 1.66 |